**Conformers, computed (isolated molecules, atoms numbered as in the SMILES, hydrogens last, from a machine-learned potential, ±0.4 kJ/mol)**

COC(=O)[C@](C)(/C=N\[C@]1(C=O)C[C@@H](F)CO1)c1conn1

conformer: shape | ΔE (kJ/mol)
1: C1-O2-C3-O4 -1°; O2-C3-C5-C6 -91°; C3-C5-C7-N8 -63°; C7-N8-C9-C10 -106°; N8-C9-C10-O11 127° | 0.00
2: C1-O2-C3-O4 1°; O2-C3-C5-C6 80°; C3-C5-C7-N8 -52°; C7-N8-C9-C10 -125°; N8-C9-C10-O11 131° | 0.50
3: C1-O2-C3-O4 0°; O2-C3-C5-C6 -88°; C3-C5-C7-N8 -74°; C7-N8-C9-C10 -92°; N8-C9-C10-O11 161° | 5.58
4: C1-O2-C3-O4 5°; O2-C3-C5-C6 81°; C3-C5-C7-N8 -73°; C7-N8-C9-C10 -89°; N8-C9-C10-O11 -14° | 7.26
5: C1-O2-C3-O4 6°; O2-C3-C5-C6 157°; C3-C5-C7-N8 41°; C7-N8-C9-C10 -102°; N8-C9-C10-O11 167° | 8.76

Nc1ccc([C@@H]2CC[C@@H](O)CC2)cc1

1: H15-N1-C2-C3 27°; C4-C5-C6-C7 -120°; C8-C9-O10-H25 178°; C5 on C6 equatorial; O10 on C9 equatorial | 0.00
2: H15-N1-C2-C3 156°; C4-C5-C6-C7 -120°; C8-C9-O10-H25 62°; C5 on C6 equatorial; O10 on C9 equatorial | 0.92
3: H15-N1-C2-C3 -28°; C4-C5-C6-C7 -8°; C8-C9-O10-H25 -59°; C5 on C6 axial; O10 on C9 axial | 11.04
4: H15-N1-C2-C3 -157°; C4-C5-C6-C7 -52°; C8-C9-O10-H25 58°; C5 on C6 axial; O10 on C9 axial | 14.33
5: H15-N1-C2-C3 -155°; C4-C5-C6-C7 -115°; C8-C9-O10-H25 178°; C5 on C6 axial; O10 on C9 axial | 17.77

O=C(Nc1nncs1)N[C@H]1CCC[C@H]2C[C@@H]21

1: O1-C2-N3-C4 -2°; C2-N3-C4-N5 -176°; O1-C2-N9-C10 -162°; C2-N9-C10-C11 175° | 0.00
2: O1-C2-N3-C4 -177°; C2-N3-C4-N5 -3°; O1-C2-N9-C10 4°; C2-N9-C10-C11 -59°; hydrogen bond N9-H···N5 1.94 Å | 2.72
3: O1-C2-N3-C4 -178°; C2-N3-C4-N5 -3°; O1-C2-N9-C10 -3°; C2-N9-C10-C11 161°; hydrogen bond N9-H···N5 1.95 Å | 4.11
4: O1-C2-N3-C4 177°; C2-N3-C4-N5 2°; O1-C2-N9-C10 -5°; C2-N9-C10-C11 153°; hydrogen bond N9-H···N5 1.95 Å | 4.13
5: O1-C2-N3-C4 -1°; C2-N3-C4-N5 -176°; O1-C2-N9-C10 -7°; C2-N9-C10-C11 74° | 5.53

O=C(Nc1nncs1)N[C@H]1CCC[C@@H]2C[C@@H]21

1: O1-C2-N3-C4 179°; C2-N3-C4-N5 0°; O1-C2-N9-C10 -3°; C2-N9-C10-C11 133°; hydrogen bond N9-H···N5 1.93 Å | 0.00
2: O1-C2-N3-C4 179°; C2-N3-C4-N5 1°; O1-C2-N9-C10 -1°; C2-N9-C10-C11 -68°; hydrogen bond N9-H···N5 1.94 Å | 4.31
3: O1-C2-N3-C4 -1°; C2-N3-C4-N5 178°; O1-C2-N9-C10 10°; C2-N9-C10-C11 77° | 5.08
4: O1-C2-N3-C4 -3°; C2-N3-C4-N5 -176°; O1-C2-N9-C10 -10°; C2-N9-C10-C11 160° | 5.31
5: O1-C2-N3-C4 1°; C2-N3-C4-N5 178°; O1-C2-N9-C10 163°; C2-N9-C10-C11 -62° | 5.69

CC(=O)CCC(=S)OC[C@H]1CO1

1: C1-C2-C4-C5 143°; C2-C4-C5-C6 -78°; C4-C5-C6-S7 -142°; C5-C6-O8-C9 180°; C6-O8-C9-C10 -180° | 0.00
2: C1-C2-C4-C5 174°; C2-C4-C5-C6 -63°; C4-C5-C6-S7 -48°; C5-C6-O8-C9 -177°; C6-O8-C9-C10 157° | 2.41
3: C1-C2-C4-C5 -172°; C2-C4-C5-C6 63°; C4-C5-C6-S7 -164°; C5-C6-O8-C9 -180°; C6-O8-C9-C10 -86° | 6.38
4: C1-C2-C4-C5 -173°; C2-C4-C5-C6 58°; C4-C5-C6-S7 -158°; C5-C6-O8-C9 -176°; C6-O8-C9-C10 80° | 7.16
5: C1-C2-C4-C5 175°; C2-C4-C5-C6 178°; C4-C5-C6-S7 94°; C5-C6-O8-C9 177°; C6-O8-C9-C10 179° | 7.30

C#C[C@H]1N[C@H](C#Cc2cnno2)C[C@H](B(O)O)C[C@H]1NC(C)=O

1: C13-C14-B15-O16 17°; C14-B15-O16-H32 178°; C14-B15-O17-H33 3°; C18-C19-N20-C21 -75°; C19-N20-C21-C22 -180° | 0.00
2: C13-C14-B15-O16 -43°; C14-B15-O16-H32 -7°; C14-B15-O17-H33 -3°; C18-C19-N20-C21 -165°; C19-N20-C21-C22 -174°; hydrogen bond O16-H···N4 1.94 Å | 8.95
3: C13-C14-B15-O16 -116°; C14-B15-O16-H32 -2°; C14-B15-O17-H33 3°; C18-C19-N20-C21 -83°; C19-N20-C21-C22 -178° | 15.78
4: C13-C14-B15-O16 -29°; C14-B15-O16-H32 -173°; C14-B15-O17-H33 0°; C18-C19-N20-C21 -73°; C19-N20-C21-C22 174° | 18.41
5: C13-C14-B15-O16 175°; C14-B15-O16-H32 176°; C14-B15-O17-H33 -2°; C18-C19-N20-C21 -82°; C19-N20-C21-C22 174° | 20.05